Acidities (computed, gas phase, 298.15 K, machine-learned potential, ±2 kJ/mol)

C=Cc1coc(C(C)=O)n1

ion formed	atom	deprotonation enthalpy (kJ/mol)
C=Cc1coc(C([CH2-])=O)n1	C	1496

COc1ccc(-c2c[nH]c(=O)nc2N)cc1

ion formed	atom	deprotonation enthalpy (kJ/mol)
COc1ccc(-c2c[n-]c(=O)nc2N)cc1	N	1432
COc1ccc(-c2c[nH]c(=O)nc2[NH-])cc1	N	1447